Calculated conformers (isolated molecules, atoms numbered as in the SMILES, hydrogens last, from a machine-learned potential, ±0.004 eV)

CC(=O)NC[P@@](C)n1cncn1:

{"conformer": "1", "shape": "C1-C2-N4-C5 -174°; C2-N4-C5-P6 99°; N4-C5-P6-C7 -39°; C5-P6-N8-C9 134°; hydrogen bond N4-H···N12 2.23 Å", "energy_above_the_lowest_ev": 0.000}
{"conformer": "2", "shape": "C1-C2-N4-C5 178°; C2-N4-C5-P6 -92°; N4-C5-P6-C7 -162°; C5-P6-N8-C9 133°", "energy_above_the_lowest_ev": 0.107}
{"conformer": "3", "shape": "C1-C2-N4-C5 179°; C2-N4-C5-P6 -94°; N4-C5-P6-C7 -163°; C5-P6-N8-C9 133°", "energy_above_the_lowest_ev": 0.109}
{"conformer": "4", "shape": "C1-C2-N4-C5 14°; C2-N4-C5-P6 104°; N4-C5-P6-C7 -36°; C5-P6-N8-C9 132°; hydrogen bond N4-H···N12 2.25 Å", "energy_above_the_lowest_ev": 0.226}
{"conformer": "5", "shape": "C1-C2-N4-C5 -6°; C2-N4-C5-P6 147°; N4-C5-P6-C7 -42°; C5-P6-N8-C9 126°; hydrogen bond N4-H···N12 2.19 Å", "energy_above_the_lowest_ev": 0.239}

CC(=O)NC[P@@](CN)n1ccc(P(C)C)n1:

{"conformer": "1", "shape": "C1-C2-N4-C5 -174°; C2-N4-C5-P6 101°; N4-C5-P6-C7 -42°; C5-P6-C7-N8 -70°; P6-C7-N8-H25 67°; hydrogen bond N4-H···N16 2.15 Å; hydrogen bond N8-H···O3 2.14 Å", "energy_above_the_lowest_ev": 0.000}
{"conformer": "2", "shape": "C1-C2-N4-C5 -173°; C2-N4-C5-P6 103°; N4-C5-P6-C7 -41°; C5-P6-C7-N8 180°; P6-C7-N8-H25 -172°; hydrogen bond N4-H···N16 2.14 Å", "energy_above_the_lowest_ev": 0.096}
{"conformer": "3", "shape": "C1-C2-N4-C5 -172°; C2-N4-C5-P6 101°; N4-C5-P6-C7 -41°; C5-P6-C7-N8 165°; P6-C7-N8-H25 -74°; hydrogen bond N4-H···N16 2.14 Å", "energy_above_the_lowest_ev": 0.099}
{"conformer": "4", "shape": "C1-C2-N4-C5 -173°; C2-N4-C5-P6 103°; N4-C5-P6-C7 -43°; C5-P6-C7-N8 163°; P6-C7-N8-H25 167°; hydrogen bond N4-H···N16 2.17 Å", "energy_above_the_lowest_ev": 0.106}
{"conformer": "5", "shape": "C1-C2-N4-C5 176°; C2-N4-C5-P6 -90°; N4-C5-P6-C7 -156°; C5-P6-C7-N8 37°; P6-C7-N8-H25 175°; hydrogen bond N8-H···N16 2.27 Å", "energy_above_the_lowest_ev": 0.171}

CC(=O)NC[P@@](c1nnc([N+](=O)[O-])[nH]1)[C@H](O)OC(F)(F)F:

{"conformer": "1", "shape": "C1-C2-N4-C5 -172°; C2-N4-C5-P6 82°; N4-C5-P6-C7 -35°; C5-P6-C7-N8 75°; N9-C10-N11-O12 178°; hydrogen bond O16-H···N8 1.88 Å", "energy_above_the_lowest_ev": 0.000}
{"conformer": "2", "shape": "C1-C2-N4-C5 -180°; C2-N4-C5-P6 -55°; N4-C5-P6-C7 116°; C5-P6-C7-N8 99°; N9-C10-N11-O12 -177°; hydrogen bond N14-H···O3 1.98 Å; hydrogen bond O16-H···N8 1.90 Å", "energy_above_the_lowest_ev": 0.004}
{"conformer": "3", "shape": "C1-C2-N4-C5 172°; C2-N4-C5-P6 104°; N4-C5-P6-C7 -46°; C5-P6-C7-N8 149°; N9-C10-N11-O12 3°; hydrogen bond N14-H···O3 1.82 Å; hydrogen bond O16-H···N8 1.98 Å", "energy_above_the_lowest_ev": 0.047}
{"conformer": "4", "shape": "C1-C2-N4-C5 176°; C2-N4-C5-P6 89°; N4-C5-P6-C7 -179°; C5-P6-C7-N8 -43°; N9-C10-N11-O12 0°; hydrogen bond N14-H···O17 2.21 Å; hydrogen bond O16-H···O3 1.84 Å", "energy_above_the_lowest_ev": 0.093}
{"conformer": "5", "shape": "C1-C2-N4-C5 -174°; C2-N4-C5-P6 -122°; N4-C5-P6-C7 -46°; C5-P6-C7-N8 -19°; N9-C10-N11-O12 -3°; hydrogen bond N4-H···N8 2.26 Å", "energy_above_the_lowest_ev": 0.179}